Calculated proton affinities (gas phase, 298.15 K, machine-learned potential, ±0.02 eV):

C=CC(OC)OC#N:

| ion formed | atom | proton affinity (eV) |
| --- | --- | --- |
| C=CC(OC#N)[OH+]C | O | 7.658 |

C=Cc1cccc(NC(=O)CC=O)c1:

| ion formed | atom | proton affinity (eV) |
| --- | --- | --- |
| C=Cc1cccc(NC(=[OH+])CC=O)c1 | O | 9.229 |

OCc1cccnc1S:

| ion formed | atom | proton affinity (eV) |
| --- | --- | --- |
| OCc1ccc[nH+]c1S | N | 9.702 |
| OCc1cccnc1[SH2+] | S | 8.437 |
| [OH2+]Cc1cccnc1S | O | 8.364 |

Fc1ncccn1:

| ion formed | atom | proton affinity (eV) |
| --- | --- | --- |
| Fc1nccc[nH+]1 | N | 8.798 |

C=C(COC=CC(C)C)c1ccccc1:

| ion formed | atom | proton affinity (eV) |
| --- | --- | --- |
| C=C(C[OH+]C=CC(C)C)c1ccccc1 | O | 8.588 |